## Reaction thermochemistry (calculated, isolated molecules, 298.15 K, ±0.4 to 0.8 kcal/mol)

reaction,type,reaction enthalpy (kcal/mol)
CC(O)P(C)C ⇌ C=CP(C)C + O (water),loss of water,9.8
CC(O)P(C)C + ClCl (chlorine) ⇌ CP(C)C(C)(O)Cl + Cl (hydrogen chloride),chlorination of a saturated carbon,-34.6
CC(O)S ⇌ C=CS + O (water),loss of water,12.9
CC(O)S ⇌ CC(=O)S + [H][H] (hydrogen),loss of hydrogen from the alcohol,9.3
CC(O)[SiH3] + ClCl (chlorine) ⇌ OC([SiH3])CCl + Cl (hydrogen chloride),chlorination of a saturated carbon,-30.1
CC(O)[SiH3] + C (methane) ⇌ CC (ethane) + OC[SiH3],exchange of groups with methane,5.1
CC(O)c1ccc(F)cc1 + C (methane) ⇌ CC (ethane) + OCc1ccc(F)cc1,exchange of groups with methane,7.9
CC(O)c1ccc(F)cc1 + ClCl (chlorine) ⇌ CC(O)c1ccc(F)cc1Cl + Cl (hydrogen chloride),chlorination of the aromatic ring,-28.7
CC(O)c1ccc(N)cc1 ⇌ CC(=O)c1ccc(N)cc1 + [H][H] (hydrogen),loss of hydrogen from the alcohol,10.5
CC(O)c1ccc(N)cc1 + ClCl (chlorine) ⇌ CC(O)c1ccc(N)cc1Cl + Cl (hydrogen chloride),chlorination of the aromatic ring,-29.6
CC(O)c1ccc([N+](=O)[O-])cc1 ⇌ CC(=O)c1ccc([N+](=O)[O-])cc1 + [H][H] (hydrogen),loss of hydrogen from the alcohol,13.6
CC(O)c1ccc([N+](=O)[O-])cc1 + O[N+](=O)[O-] (nitric acid) ⇌ CC(O)c1ccc([N+](=O)[O-])cc1[N+](=O)[O-] + O (water),nitration of the aromatic ring with nitric acid,-24.8